**Proton affinities (calculated, gas phase, 298.15 K, ±2 kJ/mol)**

C#CCC=COCC(C)C:

ion formed: atom, proton affinity (kJ/mol)
C#CCC=C[OH+]CC(C)C: O, 835

C#CCC=COCC=C:

C#CCC=C[OH+]CC=C: O, 834

C#CCCOC=C:

C#CCC[OH+]C=C: O, 791

C#CCCOC=CC#N:

C#CCCOC=CC#[NH+]: N, 844
C#CCC[OH+]C=CC#N: O, 732